Computed vibrations (gas phase, harmonic)

**Cc1ccnc(NN)n1, C5H8N4**

Vibrational wavenumbers, cm⁻¹: 77, 120, 166, 197, 207, 222, 363, 451, 494, 523, 549, 632, 680, 769, 813, 819, 941, 994, 1004, 1014, 1063, 1083, 1112, 1221, 1243, 1283, 1340, 1368, 1411, 1436, 1484, 1486, 1500, 1536, 1628, 1631, 1712, 3052, 3125, 3144, 3171, 3220, 3470, 3547, 3648
Zero-point energy: 87.1 kcal/mol
Entropy at 298.15 K (vibrations below 60 cm^-1 counted as 60): 380.1 J/(mol K)
Rotational constants (GHz): 2.795, 1.418, 0.952

**Cc1ccnc(NS(=O)(=O)C2CCCC2)c1N(C)C, C13H21N3O2S**

Vibrational wavenumbers, cm⁻¹: 22, 32, 51, 62, 68, 87, 114, 131, 173, 190, 200, 214, 226, 229, 242, 270, 290, 295, 316, 337, 349, 388, 416, 473, 522, 531, 559, 574, 582, 593, 605, 631, 641, 716, 756, 809, 826, 832, 842, 887, 890, 924, 933, 939, 954, 968, 982, 986, 1038, 1051, 1053, 1062, 1076, 1104, 1118, 1124, 1156, 1175, 1184, 1186, 1199, 1243, 1244, 1251, 1265, 1289, 1295, 1309, 1317, 1332, 1347, 1352, 1355, 1364, 1373, 1399, 1418, 1446, 1470, 1474, 1490, 1491, 1491, 1496, 1497, 1498, 1510, 1513, 1518, 1520, 1535, 1615, 1642, 2978, 3000, 3040, 3048, 3055, 3062, 3064, 3074, 3078, 3105, 3109, 3114, 3118, 3120, 3122, 3127, 3130, 3143, 3177, 3197, 3514
Zero-point energy: 212.9 kcal/mol
Entropy at 298.15 K (vibrations below 60 cm^-1 counted as 60): 593.2 J/(mol K)
Rotational constants (GHz): 0.693, 0.207, 0.192

**Cc1ccnc(OC(F)(F)F)c1/C=C(S)/N=C/[C@@H]1C[C@@H]1NN, C13H15F3N4OS**

Vibrational wavenumbers, cm⁻¹: 13, 23, 33, 38, 44, 67, 89, 100, 117, 119, 148, 157, 176, 194, 233, 237, 254, 286, 302, 336, 342, 361, 380, 410, 428, 444, 472, 479, 518, 535, 545, 570, 580, 586, 630, 659, 675, 701, 726, 756, 783, 792, 809, 813, 839, 864, 875, 883, 905, 963, 979, 984, 993, 997, 1006, 1059, 1064, 1066, 1087, 1091, 1122, 1122, 1156, 1178, 1214, 1229, 1245, 1252, 1262, 1263, 1277, 1296, 1314, 1315, 1342, 1372, 1391, 1419, 1425, 1435, 1487, 1489, 1493, 1512, 1566, 1614, 1644, 1664, 1673, 1678, 2625, 3046, 3055, 3115, 3139, 3143, 3164, 3168, 3185, 3195, 3202, 3242, 3422, 3517, 3558
Zero-point energy: 174.2 kcal/mol
Entropy at 298.15 K (vibrations below 60 cm^-1 counted as 60): 642.3 J/(mol K)
Rotational constants (GHz): 0.378, 0.150, 0.121

**Cc1ccnc(OC(F)(F)F)c1/C=C(S)/N=C\[C@@H]1C[C@H]1NN, C13H15F3N4OS**

Vibrational wavenumbers, cm⁻¹: 18, 24, 28, 33, 41, 53, 80, 96, 102, 111, 134, 141, 150, 180, 236, 246, 272, 291, 295, 309, 332, 344, 356, 409, 426, 443, 461, 489, 530, 532, 534, 538, 568, 586, 629, 658, 667, 688, 717, 760, 786, 801, 810, 823, 841, 867, 881, 887, 903, 922, 952, 982, 986, 996, 1001, 1062, 1068, 1072, 1080, 1117, 1120, 1124, 1159, 1206, 1224, 1227, 1242, 1246, 1251, 1261, 1279, 1292, 1306, 1309, 1330, 1337, 1395, 1420, 1429, 1439, 1487, 1491, 1492, 1512, 1525, 1611, 1644, 1666, 1685, 1688, 2691, 3042, 3100, 3110, 3138, 3140, 3155, 3156, 3186, 3200, 3204, 3233, 3420, 3536, 3564
Zero-point energy: 173.9 kcal/mol
Entropy at 298.15 K (vibrations below 60 cm^-1 counted as 60): 648.6 J/(mol K)
Rotational constants (GHz): 0.322, 0.235, 0.162

**Cc1ccnc(S(=O)(=O)c2cc(Cl)cnn2)c1, C10H8ClN3O2S**

Vibrational wavenumbers, cm⁻¹: 20, 25, 31, 49, 127, 138, 154, 186, 199, 216, 269, 285, 318, 334, 378, 399, 432, 436, 462, 519, 532, 544, 604, 628, 697, 737, 749, 754, 845, 851, 893, 922, 927, 953, 994, 1007, 1021, 1026, 1067, 1086, 1112, 1116, 1139, 1174, 1197, 1231, 1258, 1288, 1317, 1367, 1390, 1418, 1430, 1432, 1493, 1497, 1505, 1571, 1592, 1603, 1648, 3048, 3118, 3140, 3182, 3199, 3208, 3210, 3228
Zero-point energy: 108.5 kcal/mol
Entropy at 298.15 K (vibrations below 60 cm^-1 counted as 60): 521.0 J/(mol K)
Rotational constants (GHz): 0.842, 0.211, 0.202

**Cc1ccnc2c(/C=N/O)ccnc12, C10H9N3O**

Vibrational wavenumbers, cm⁻¹: 47, 97, 123, 127, 162, 179, 236, 270, 311, 318, 395, 430, 475, 492, 510, 528, 548, 599, 628, 672, 757, 836, 840, 855, 878, 882, 933, 978, 986, 996, 998, 1023, 1065, 1071, 1110, 1188, 1231, 1258, 1281, 1288, 1324, 1375, 1405, 1412, 1424, 1452, 1480, 1488, 1511, 1551, 1612, 1628, 1647, 1673, 3052, 3124, 3140, 3164, 3168, 3178, 3192, 3214, 3839
Zero-point energy: 111.0 kcal/mol
Entropy at 298.15 K (vibrations below 60 cm^-1 counted as 60): 446.1 J/(mol K)
Rotational constants (GHz): 1.466, 0.459, 0.350